**Geometry and vibrations (calculated, isolated molecules, Å, at the energy minimum)**

C=C[C@@H](CC#N)C[C@H](C=C)SC, C10H15NS

Frequencies (harmonic, cm-1): 37, 45, 68, 80, 88, 110, 130, 147, 176, 229, 245, 292, 304, 326, 337, 366, 380, 456, 508, 637, 648, 714, 742, 796, 833, 870, 913, 926, 936, 946, 966, 980, 982, 1021, 1022, 1027, 1094, 1121, 1125, 1181, 1202, 1254, 1259, 1289, 1304, 1320, 1325, 1352, 1356, 1372, 1392, 1459, 1467, 1474, 1482, 1491, 1492, 1682, 1694, 2295, 3035, 3040, 3043, 3053, 3069, 3088, 3115, 3130, 3136, 3139, 3146, 3147, 3149, 3233, 3237
Zero-point energy: 142.3 kcal/mol
Entropy at 298.15 K (vibrations below 60 cm^-1 counted as 60): 507.7 J/(mol K)
Rotational constants (GHz): 1.073, 0.465, 0.431

27
C=C[C@@H](CC#N)C[C@H](C=C)SC C10H15NS
H 4.274 -2.022 1.021
H -4.559 -0.759 -1.545
H -0.416 1.830 0.688
C 3.567 -1.210 0.872
C -1.598 0.843 2.089
C -0.448 -0.930 0.004
C -3.566 -0.336 -1.519
H 1.351 -0.171 -1.975
H 1.102 0.135 1.077
C 1.490 0.306 -1.011
H -3.190 0.109 -2.432
C -2.829 -0.363 -0.411
H 2.456 2.003 -1.812
H -2.148 2.073 0.501
C -1.384 1.330 0.726
S 2.003 -1.964 0.402
C -1.440 0.194 -0.311
H 3.933 -0.554 0.085
H -0.496 -1.660 -0.809
N -1.760 0.423 3.155
H -1.177 0.645 -1.271
H 2.260 1.971 0.026
H -0.758 -1.447 0.915
C 0.998 -0.464 0.169
C 2.099 1.490 -0.931
H -3.227 -0.819 0.491
H 3.462 -0.655 1.802

C=C[C@@H](CC#N)C[C@@H](C=C)c1ccc(OC)cc1, C16H19NO

Frequencies (harmonic, cm-1): 19, 28, 47, 54, 67, 83, 85, 96, 125, 146, 186, 208, 230, 260, 280, 291, 321, 333, 368, 376, 404, 425, 449, 464, 493, 545, 565, 590, 648, 667, 687, 740, 795, 822, 829, 846, 862, 875, 930, 934, 944, 946, 950, 976, 978, 1018, 1022, 1030, 1046, 1078, 1085, 1108, 1120, 1129, 1176, 1183, 1197, 1212, 1215, 1236, 1259, 1273, 1295, 1300, 1312, 1322, 1329, 1337, 1353, 1366, 1374, 1394, 1451, 1462, 1465, 1478, 1479, 1489, 1506, 1518, 1554, 1629, 1664, 1688, 1694, 2295, 3020, 3021, 3043, 3051, 3060, 3077, 3088, 3106, 3127, 3135, 3144, 3146, 3158, 3171, 3174, 3204, 3218, 3234, 3238
Zero-point energy: 195.2 kcal/mol
Entropy at 298.15 K (vibrations below 60 cm^-1 counted as 60): 589.2 J/(mol K)
Rotational constants (GHz): 0.715, 0.191, 0.173

37
C=C[C@@H](CC#N)C[C@@H](C=C)c1ccc(OC)cc1 C16H19NO
H -1.844 0.645 0.651
H 2.093 -0.755 -1.191
C 0.285 0.605 0.309
C 1.624 1.849 2.029
H 0.994 1.087 -0.369
H -2.870 4.056 -0.324
C 1.420 -1.424 -0.669
C -1.289 2.585 -0.095
H -1.203 -1.410 1.455
C -0.278 -3.153 0.663
H -0.932 -3.843 1.175
H -1.390 0.654 -1.045
C 0.630 1.021 1.712
H 1.835 2.108 3.056
C 0.484 4.087 -1.031
C -1.132 1.064 -0.064
C -0.419 -1.785 0.810
H -0.734 2.859 -2.211
O 0.783 -5.026 -0.242
C -0.488 3.193 -1.206
H 2.789 -5.281 -0.705
H -0.942 2.999 0.854
H 0.754 4.429 -0.041
H 2.257 2.281 1.263
H -3.153 2.564 -1.211
H 2.363 -3.172 -1.473
H 1.693 -6.651 -0.983
N -4.221 2.071 1.708
H 0.012 0.601 2.500
C 1.579 -2.802 -0.831
C 0.429 -0.892 0.144
C -3.598 2.478 0.823
H 1.680 -5.267 -2.098
H 1.033 4.495 -1.868
C 0.725 -3.669 -0.161
C 1.799 -5.574 -1.058
C -2.768 2.973 -0.275

C=C[C@@H](CC(=O)O)C[C@@H](C=C)C(=C)C, C12H18O2

Frequencies (harmonic, cm-1): 20, 38, 44, 54, 73, 80, 94, 115, 177, 181, 213, 256, 258, 302, 326, 349, 378, 428, 471, 483, 525, 553, 580, 636, 679, 697, 717, 722, 823, 864, 903, 910, 914, 937, 939, 947, 977, 1003, 1013, 1020, 1023, 1065, 1067, 1088, 1117, 1131, 1143, 1193, 1229, 1252, 1265, 1277, 1310, 1319, 1322, 1327, 1350, 1369, 1397, 1413, 1417, 1452, 1457, 1464, 1476, 1487, 1494, 1504, 1686, 1692, 1701, 1816, 3016, 3022, 3030, 3045, 3061, 3076, 3094, 3108, 3121, 3128, 3132, 3144, 3146, 3151, 3234, 3237, 3237, 3763
Zero-point energy: 172.6 kcal/mol
Entropy at 298.15 K (vibrations below 60 cm^-1 counted as 60): 541.4 J/(mol K)
Rotational constants (GHz): 1.247, 0.332, 0.302

32
C=C[C@@H](CC(=O)O)C[C@@H](C=C)C(=C)C C12H18O2
C -3.223 0.976 -0.615
C 1.590 0.486 1.066
C 1.728 -2.083 2.663
C 0.689 -0.355 -2.707
H -1.481 -0.952 0.509
C -0.779 -0.114 0.518
C -0.380 -0.451 -1.919
H 0.012 1.327 -0.855
H 1.372 0.481 -2.620
C 0.593 -0.630 0.957
C 0.468 -1.343 2.306
H 3.105 -0.339 -0.139
O 2.043 -1.960 3.969
H 3.474 1.313 0.610
H 2.842 -2.486 4.102
H -0.331 -2.088 2.258
H -1.051 -1.300 -2.021
H -1.309 2.993 -2.158
C 2.786 0.490 0.479
H -2.958 2.575 -2.644
H -4.133 1.464 -0.937
H -1.575 1.670 -3.277
C -2.067 1.215 -1.238
C -1.981 2.166 -2.396
H -3.301 0.299 0.224
H -1.150 0.603 1.256
O 2.389 -2.735 1.899
H 0.911 -1.107 -3.450
H 1.297 1.327 1.690
C -0.759 0.550 -0.859
H 0.961 -1.353 0.227
H 0.217 -0.643 3.102

C=C[C@@H](CC(=O)O)C[C@H](C=C)C(=O)OC, C11H16O4

Frequencies (harmonic, cm-1): 10, 25, 39, 53, 68, 71, 86, 120, 136, 149, 163, 207, 221, 285, 297, 330, 344, 367, 418, 451, 518, 544, 550, 611, 641, 673, 699, 717, 791, 847, 871, 904, 907, 938, 952, 968, 985, 1018, 1020, 1026, 1063, 1091, 1112, 1134, 1154, 1184, 1185, 1219, 1223, 1252, 1283, 1291, 1316, 1321, 1329, 1338, 1344, 1377, 1402, 1425, 1456, 1466, 1470, 1478, 1490, 1496, 1502, 1692, 1692, 1784, 1812, 3032, 3047, 3059, 3066, 3066, 3093, 3099, 3126, 3144, 3146, 3150, 3160, 3182, 3237, 3244, 3766
Zero-point energy: 161.6 kcal/mol
Entropy at 298.15 K (vibrations below 60 cm^-1 counted as 60): 558.1 J/(mol K)
Rotational constants (GHz): 0.636, 0.446, 0.393

31
C=C[C@@H](CC(=O)O)C[C@H](C=C)C(=O)OC C11H16O4
C 1.621 0.140 -1.975
C 1.166 -0.443 -3.084
C 2.010 -1.201 1.581
H 2.337 0.954 -2.053
H -1.857 -2.683 0.756
C -1.543 2.992 0.851
O -1.915 -0.618 0.902
C -2.480 -1.902 1.184
O 1.023 -1.866 1.757
H -2.495 -1.981 2.264
H -0.946 1.079 -1.680
C 0.338 0.887 0.033
C -1.891 2.121 -0.094
C 2.396 -0.526 0.292
H 2.627 -1.502 3.315
H 0.590 -1.145 -0.646
H 0.226 0.713 1.104
O -2.175 -1.050 -1.285
H -2.216 3.785 1.141
H 2.958 0.380 0.520
H 0.437 -1.241 -3.034
H 1.502 -0.130 -4.062
C -1.049 0.981 -0.598
O 2.931 -1.004 2.546
C -1.782 -0.334 -0.397
H -3.484 -1.971 0.774
H -0.592 2.941 1.360
H 3.084 -1.204 -0.219
H 0.856 1.841 -0.097
H -2.862 2.218 -0.567
C 1.186 -0.231 -0.589